Enthalpies of isomers of C17H26N4OS, computed (gas phase, 298.15 K, machine-learned potential, ±1.4 kJ/mol):

isomer                                                       enthalpy above the lowest of these (kJ/mol)
c1cc2c([nH]1)CCC[C@@H]2/N=N/[C@@H]1NCCCO[C@@H]2CCCS[C@@H]12  18
c1cc2c([nH]1)CCC[C@@H]2/N=N/[C@H]1NCCCO[C@H]2CCCS[C@@H]21    10
c1cc2c([nH]1)CCC[C@@H]2/N=N/[C@@H]1NCCCO[C@H]2CCCS[C@H]12    0
c1cc2c([nH]1)CCC[C@@H]2/N=N/[C@@H]1NCCCO[C@@H]2CCCS[C@H]12   31